**Isomers, computed (gas phase, 298.15 K, ±0.01 eV)**

C17H23NOS2

isomer                                               enthalpy above the lowest of these (eV)
c1ccc2c(c1)CCC[C@@H]2S[C@@H]1CCS[C@@H]2CCO[C@@H]2N1  0.028
c1ccc2c(c1)CCC[C@@H]2S[C@H]1CCS[C@@H]2CCO[C@@H]2N1   0.193
c1ccc2c(c1)CCC[C@@H]2S[C@@H]1CCS[C@H]2CCO[C@@H]2N1   0.213
c1ccc2c(c1)CCC[C@@H]2S[C@@H]1CCS[C@H]2CCO[C@H]2N1    0.000

C4H7NO2

isomer         enthalpy above the lowest of these (eV)
C/N=C(\C=O)CO  0.056
C/N=C(/C=O)CO  0.000